**Molecules in contact, computed (isolated molecules, best geometry found, against the relaxed molecules far apart, ±0.004 eV)**

pair	interaction energy (eV)	closest contact
CN(C)[C@@H](O)Cl with furan, c1ccoc1	-0.033	H···O 1.91 Å
ethanol, CCO with fluorine, FF	-0.072	O···F 2.59 Å
C[SiH2]C(C)C with acetaldehyde, CC=O	-0.117	H···O 2.52 Å
CC(C)C1CC1 with methanethiol, CS	-0.118	H···H 2.46 Å
Cl[C@@H]1C=N1 with hydrogen sulfide, S	-0.139	N···H 2.56 Å
O=CCCF with methylamine, CN	-0.176	H···H 2.55 Å
C=C(C)N1CC1 with dimethyl sulfide, CSC	-0.180	H···H 2.57 Å
COCS with dimethyl ether, COC	-0.193	H···O 2.23 Å
C=CCC(C)=O with fluoroform, FC(F)F	-0.208	O···H 2.24 Å
CC#CCC=S with pyrrole, c1cc[nH]c1	-0.234	C···H 2.57 Å
CSSCF with benzonitrile, N#Cc1ccccc1	-0.239	F···H 2.34 Å
O=C1CC[C@@H]1F with trimethylamine, CN(C)C	-0.293	H···H 2.46 Å